Bonds broken and formed (calculated, gas phase, 298.15 K, bond dissociation enthalpies in kcal/mol, ±0.5 kcal/mol)

CC(C)(C)CCCC#N + OO → N#CCCO + CC(C)(C)CO; broken C-C in CC(C)(C)CCCC#N 90.6, O-O in OO 50.1; formed C-O in N#CCCO 95.6, C-O in CC(C)(C)CO 94.9; ΔH 140.7 - 190.5 = -49.8 kcal/mol

FC(F)(F)OCCl + C → COC(F)(F)F + CCl; broken O-C in FC(F)(F)OCCl 93.9, C-H in C 104.7; formed O-C in COC(F)(F)F 97.3, C-H in CCl 99.1; ΔH 198.6 - 196.4 = 2.2 kcal/mol

CC(=O)OC(O)Cl + C → CO + CC(=O)OCCl; broken O-C in CC(=O)OC(O)Cl 101.5, C-H in C 104.7; formed O-C in CO 91.8, C-H in CC(=O)OCCl 97.0; ΔH 206.2 - 188.8 = 17.4 kcal/mol

O=C1OCC1C(F)F + CCl → C + O=C1OCC1C(F)(F)Cl; broken H-C in O=C1OCC1C(F)F 101.9, C-Cl in CCl 83.6; formed H-C in C 104.7, C-Cl in O=C1OCC1C(F)(F)Cl 85.0; ΔH 185.5 - 189.7 = -4.2 kcal/mol

C#CCCN=CC=C + ClCl → C#CCCl + C=CC=NCCl; broken C-C in C#CCCN=CC=C 62.0, Cl-Cl in ClCl 57.8; formed C-Cl in C#CCCl 69.6, C-Cl in C=CC=NCCl 66.0; ΔH 119.8 - 135.6 = -15.8 kcal/mol

C=C(O)CCC + OO → C=C(O)CO + CCO; broken C-C in C=C(O)CCC 76.9, O-O in OO 50.1; formed C-O in C=C(O)CO 82.0, C-O in CCO 93.9; ΔH 127.0 - 175.9 = -48.9 kcal/mol